Computed enthalpies of homolysis (gas phase, 298.15 K, some bonds left out, ±0.4 kcal/mol):

Nc1cnsn1

{"bond": "N-H", "radicals_formed": "[NH]c1cnsn1 + [H]", "enthalpy_of_homolysis_kcal_per_mol": 93.2}
{"bond": "C-N", "radicals_formed": "[NH2] + [c]1cnsn1", "enthalpy_of_homolysis_kcal_per_mol": 107.6}
{"bond": "C-H", "radicals_formed": "Nc1[c]nsn1 + [H]", "enthalpy_of_homolysis_kcal_per_mol": 112.5}

Nc1coc(CCO)n1

{"bond": "C-C", "radicals_formed": "[CH2]c1nc(N)co1 + [CH2]O", "enthalpy_of_homolysis_kcal_per_mol": 75.5}
{"bond": "N-H", "radicals_formed": "[NH]c1coc(CCO)n1 + [H]", "enthalpy_of_homolysis_kcal_per_mol": 87.1}
{"bond": "C-H", "radicals_formed": "Nc1coc([CH]CO)n1 + [H]", "enthalpy_of_homolysis_kcal_per_mol": 88.0}
{"bond": "C-H", "radicals_formed": "Nc1coc(C[CH]O)n1 + [H]", "enthalpy_of_homolysis_kcal_per_mol": 95.0}
{"bond": "C-O", "radicals_formed": "[CH2]Cc1nc(N)co1 + [OH]", "enthalpy_of_homolysis_kcal_per_mol": 98.1}
{"bond": "O-H", "radicals_formed": "Nc1coc(CC[O])n1 + [H]", "enthalpy_of_homolysis_kcal_per_mol": 108.3}
{"bond": "C-N", "radicals_formed": "[NH2] + OCCc1n[c]co1", "enthalpy_of_homolysis_kcal_per_mol": 110.3}
{"bond": "C-C", "radicals_formed": "Nc1co[c]n1 + [CH2]CO", "enthalpy_of_homolysis_kcal_per_mol": 115.6}
{"bond": "C-H", "radicals_formed": "Nc1[c]oc(CCO)n1 + [H]", "enthalpy_of_homolysis_kcal_per_mol": 116.5}

Nc1conn1

{"bond": "N-H", "radicals_formed": "[NH]c1conn1 + [H]", "enthalpy_of_homolysis_kcal_per_mol": 88.3}
{"bond": "C-N", "radicals_formed": "[NH2] + [c]1conn1", "enthalpy_of_homolysis_kcal_per_mol": 111.3}

Nc1csnn1

{"bond": "N-H", "radicals_formed": "[NH]c1csnn1 + [H]", "enthalpy_of_homolysis_kcal_per_mol": 91.2}
{"bond": "C-N", "radicals_formed": "[NH2] + [c]1csnn1", "enthalpy_of_homolysis_kcal_per_mol": 108.7}
{"bond": "C-H", "radicals_formed": "Nc1[c]snn1 + [H]", "enthalpy_of_homolysis_kcal_per_mol": 119.2}

Nc1n[nH]nc1N

{"bond": "N-H", "radicals_formed": "[NH]c1n[nH]nc1N + [H]", "enthalpy_of_homolysis_kcal_per_mol": 85.7}
{"bond": "N-H", "radicals_formed": "NC1=N[N]N=C1N + [H]", "enthalpy_of_homolysis_kcal_per_mol": 88.7}
{"bond": "C-N", "radicals_formed": "[NH2] + Nc1[c]n[nH]n1", "enthalpy_of_homolysis_kcal_per_mol": 111.1}

Nc1ncc(F)s1

{"bond": "N-H", "radicals_formed": "[NH]c1ncc(F)s1 + [H]", "enthalpy_of_homolysis_kcal_per_mol": 85.8}
{"bond": "C-N", "radicals_formed": "[NH2] + Fc1cn[c]s1", "enthalpy_of_homolysis_kcal_per_mol": 104.4}
{"bond": "C-H", "radicals_formed": "Nc1n[c]c(F)s1 + [H]", "enthalpy_of_homolysis_kcal_per_mol": 116.0}
{"bond": "C-F", "radicals_formed": "Nc1nc[c]s1 + [F]", "enthalpy_of_homolysis_kcal_per_mol": 122.9}